# Calculated conformers (isolated molecules, atoms numbered as in the SMILES, hydrogens last, from a machine-learned potential, ±0.4 kJ/mol)

## CS(=O)(=O)[C@H]1CCCC[C@H]1N

conformer: shape | relative energy (kJ/mol)
- 1: C1-S2-C5-C6 -39°; C9-C10-N11-H25 -37°; S2 on C5 equatorial; N11 on C10 axial | 0.0
- 2: C1-S2-C5-C6 63°; C9-C10-N11-H25 -66°; S2 on C5 equatorial; N11 on C10 axial; hydrogen bond N11-H···O3 2.27 Å | 1.2
- 3: C1-S2-C5-C6 143°; C9-C10-N11-H25 -72°; S2 on C5 axial; N11 on C10 equatorial | 1.3
- 4: C1-S2-C5-C6 -54°; C9-C10-N11-H25 39°; S2 on C5 equatorial; N11 on C10 axial | 3.1
- 5: C1-S2-C5-C6 142°; C9-C10-N11-H25 62°; S2 on C5 axial; N11 on C10 equatorial | 12.5

## CS(=O)(=O)[C@H]1CCCC[C@@H]1N

- 1: C1-S2-C5-C6 146°; C9-C10-N11-H25 155°; S2 on C5 equatorial; N11 on C10 equatorial | 0.0
- 2: C1-S2-C5-C6 162°; C9-C10-N11-H25 71°; S2 on C5 equatorial; N11 on C10 equatorial | 4.9
- 3: C1-S2-C5-C6 -61°; C9-C10-N11-H25 -177°; S2 on C5 equatorial; N11 on C10 equatorial; hydrogen bond N11-H···O3 2.08 Å | 6.1
- 4: C1-S2-C5-C6 -85°; C9-C10-N11-H25 -97°; S2 on C5 equatorial; N11 on C10 equatorial | 9.5
- 5: C1-S2-C5-C6 161°; C9-C10-N11-H25 62°; S2 on C5 axial; N11 on C10 axial | 15.3

## C#CC/C(=N/C[S@](C)=O)OC

- 1: C2-C3-C4-N5 -123°; C4-N5-C6-S7 83°; N5-C6-S7-C8 64°; C3-C4-O10-C11 38° | 0.0
- 2: C2-C3-C4-N5 -108°; C4-N5-C6-S7 -83°; N5-C6-S7-C8 -65°; C3-C4-O10-C11 8° | 9.6
- 3: C2-C3-C4-N5 111°; C4-N5-C6-S7 -85°; N5-C6-S7-C8 -67°; C3-C4-O10-C11 -15° | 9.7
- 4: C2-C3-C4-N5 108°; C4-N5-C6-S7 179°; N5-C6-S7-C8 -66°; C3-C4-O10-C11 -8° | 10.5

## C#CC/C(=N\C[S@](C)=O)OC

- 1: C2-C3-C4-N5 70°; C4-N5-C6-S7 89°; N5-C6-S7-C8 56°; C3-C4-O10-C11 180° | 0.0
- 2: C2-C3-C4-N5 -71°; C4-N5-C6-S7 -93°; N5-C6-S7-C8 180°; C3-C4-O10-C11 180° | 4.5

## NCN(C(=O)[C@H]1CCCCSCC1)[C@]1(/C=N/O)CCNC1

- 1: H22-N1-C2-N3 -63°; N1-C2-N3-C4 -89°; C2-N3-C4-O5 166°; N3-C4-C6-C7 156°; C2-N3-C14-C15 29°; hydrogen bond N20-H···O5 2.24 Å | 0.0
- 2: H22-N1-C2-N3 72°; N1-C2-N3-C4 78°; C2-N3-C4-O5 -154°; N3-C4-C6-C7 138°; C2-N3-C14-C15 85° | 10.5
- 3: H22-N1-C2-N3 -165°; N1-C2-N3-C4 -76°; C2-N3-C4-O5 168°; N3-C4-C6-C7 153°; C2-N3-C14-C15 -110° | 14.1
- 4: H22-N1-C2-N3 51°; N1-C2-N3-C4 -108°; C2-N3-C4-O5 -156°; N3-C4-C6-C7 125°; C2-N3-C14-C15 -40° | 17.8
- 5: H22-N1-C2-N3 73°; N1-C2-N3-C4 -95°; C2-N3-C4-O5 157°; N3-C4-C6-C7 92°; C2-N3-C14-C15 -97° | 23.0

## NCN(C(=O)[C@H]1CCCCSCC1)[C@]1(/C=N\O)CCNC1

- 1: H22-N1-C2-N3 -48°; N1-C2-N3-C4 -84°; C2-N3-C4-O5 -166°; N3-C4-C6-C7 102°; C2-N3-C14-C15 -138° | 0.0
- 2: H22-N1-C2-N3 -71°; N1-C2-N3-C4 99°; C2-N3-C4-O5 176°; N3-C4-C6-C7 89°; C2-N3-C14-C15 -118° | 3.5
- 3: H22-N1-C2-N3 -52°; N1-C2-N3-C4 -84°; C2-N3-C4-O5 178°; N3-C4-C6-C7 150°; C2-N3-C14-C15 -128° | 4.8
- 4: H22-N1-C2-N3 -176°; N1-C2-N3-C4 -101°; C2-N3-C4-O5 -175°; N3-C4-C6-C7 146°; C2-N3-C14-C15 116° | 8.6
- 5: H22-N1-C2-N3 -70°; N1-C2-N3-C4 85°; C2-N3-C4-O5 -9°; N3-C4-C6-C7 127°; C2-N3-C14-C15 -108°; hydrogen bond O17-H···N20 1.75 Å | 18.3